Calculated forces (eV/Å, ±0.009) and positions (Å), a distorted molecule. Atoms in the order of the SMILES, hydrogens last

CS(=O)(=O)c1cccc(/C=C/O)c1

Energy above the relaxed shape: 1.774 eV

atom Fx Fy Fz x y z
C1 -4.785 -7.287 3.946 -2.311 0.525 2.506
S2 3.493 0.352 1.855 -1.248 -0.864 2.398
O3 -0.866 -0.254 0.109 -1.950 -2.089 2.561
O4 -2.087 -0.128 -0.911 -0.058 -0.606 3.235
C5 0.589 0.028 -3.708 -0.672 -0.788 0.789
C6 0.422 1.235 5.751 -1.371 -1.501 -0.279
C7 1.630 1.227 -4.086 -0.918 -1.397 -1.496
C8 1.693 1.370 0.860 0.189 -0.606 -1.851
C9 -4.769 -3.557 -0.294 0.984 0.150 -0.865
C10 1.552 1.277 2.233 2.120 0.905 -1.149
C11 0.975 0.966 -4.801 2.490 1.360 -2.306
O12 -0.599 -0.971 4.140 3.613 2.129 -2.689
C13 -0.390 -0.557 0.179 0.461 0.011 0.455
H14 -0.610 0.224 -0.375 -3.083 0.332 1.794
H15 0.834 0.494 -2.324 -2.749 0.414 3.607
H16 3.948 6.586 -1.037 -1.824 1.316 2.377
H17 -0.726 -0.537 0.075 -2.206 -2.084 0.005
H18 -0.083 -0.492 -0.464 -1.481 -1.822 -2.296
H19 -0.290 -0.261 0.521 0.500 -0.523 -2.903
H20 0.168 -0.121 0.043 2.667 1.249 -0.274
H21 0.003 -0.006 0.548 1.956 1.135 -3.237
H22 -0.205 0.289 -2.349 4.032 2.226 -1.763
H23 0.101 0.122 0.089 0.964 0.491 1.280